A distorted molecule: computed positions (Å) and forces (kcal/mol/Å, ±0.2); atoms in the order of the SMILES, hydrogens last

CS[C@@H](C#N)CN:

Energy above the relaxed shape: 66.5 kcal/mol

15
positions, forces
C -0.901 -1.523 1.805 -41.2 -35.5 22.2
S -1.189 -0.979 0.202 19.8 54.6 -52.1
C -0.053 0.634 0.163 9.5 -14.2 -12.3
C 1.375 0.391 0.468 -224.3 66.4 -75.0
N 2.228 -0.081 0.945 211.9 -96.3 99.4
C -0.034 1.235 -1.276 -175.4 -204.1 56.1
N 0.458 0.424 -2.255 85.4 -103.8 -60.0
H -1.099 -0.732 2.492 -15.7 3.6 19.0
H -1.502 -2.495 1.957 17.4 40.6 -0.2
H 0.097 -1.745 1.898 55.5 -19.4 8.0
H -0.425 1.311 0.934 -4.9 0.1 -5.4
H 0.367 2.037 -1.251 129.5 228.3 7.7
H -1.065 1.471 -1.421 -23.1 1.5 -15.7
H 0.005 -0.612 -2.435 36.1 84.5 27.2
H 1.571 0.329 -2.080 -80.5 -6.4 -19.1

Bond to hydrogen, length, relaxed length, force on H away from its neighbour:
C1–H8 1.066 1.087 17.8
C1–H9 1.153 1.088 -43.3
C1–H10 1.027 1.087 58.9
C3–H11 1.091 1.091 -2.1
C6–H12 0.897 1.090 262.2
C6–H13 1.068 1.090 24.8
N7–H14 1.145 1.011 -95.0
N7–H15 1.131 1.013 -81.7